Computed proton affinities (isolated molecules, 298.15 K, from a machine-learned potential, ±0.02 eV)

CC(=O)OC1CCN1

ion formed: atom; proton affinity (eV)
CC(=O)OC1CC[NH2+]1: N; 9.631

CC1CCN1

CC1CC[NH2+]1: N; 9.862

COC(=O)C1CCN1

COC(=O)C1CC[NH2+]1: N; 9.796

COc1ccc(C2CCN2)cc1

COc1ccc(C2CC[NH2+]2)cc1: N; 10.129
C[OH+]c1ccc(C2CCN2)cc1: O; 8.386

CS(=O)(=O)C1CCN1

CS(=O)(=O)C1CC[NH2+]1: N; 9.380

CSC1CCN1

CSC1CC[NH2+]1: N; 9.747
C[SH+]C1CCN1: S; 8.898